## Conformers (calculated, gas phase, atoms numbered as in the SMILES, hydrogens last, machine-learned potential, ±0.1 kcal/mol)

### CC(=O)Nc1snnc1OCP(C)C

conformer: shape, energy above the lowest (kcal/mol)
1: C1-C2-N4-C5 177°; C2-N4-C5-S6 1°; N8-C9-O10-C11 9°; C9-O10-C11-P12 95°; O10-C11-P12-C13 50°, 0.00
2: C1-C2-N4-C5 178°; C2-N4-C5-S6 1°; N8-C9-O10-C11 7°; C9-O10-C11-P12 95°; O10-C11-P12-C13 -50°, 0.12
3: C1-C2-N4-C5 -178°; C2-N4-C5-S6 -1°; N8-C9-O10-C11 -4°; C9-O10-C11-P12 179°; O10-C11-P12-C13 -52°, 0.28
4: C1-C2-N4-C5 -177°; C2-N4-C5-S6 -1°; N8-C9-O10-C11 0°; C9-O10-C11-P12 179°; O10-C11-P12-C13 51°, 0.31
5: C1-C2-N4-C5 178°; C2-N4-C5-S6 2°; N8-C9-O10-C11 0°; C9-O10-C11-P12 -179°; O10-C11-P12-C13 77°, 1.03

### CC(=O)OB(O)C(=O)Sc1nnc(Cl)c(F)n1

1: C1-C2-O4-B5 -170°; C2-O4-B5-O6 -164°; O4-B5-O6-H21 177°; O4-B5-C7-O8 79°; B5-C7-S9-C10 -84°; hydrogen bond O6-H···N11 1.92 Å, 0.00
2: C1-C2-O4-B5 82°; C2-O4-B5-O6 -2°; O4-B5-O6-H21 177°; O4-B5-C7-O8 10°; B5-C7-S9-C10 -7°; hydrogen bond O6-H···N11 1.68 Å, 3.66

### CC(=O)OB(O)[C@@H](O)Oc1snnc1C[Si](C)(C)[C@@H](C=O)C(F)F

1: C1-C2-O4-B5 180°; C2-O4-B5-O6 -2°; O4-B5-O6-H28 2°; O4-B5-C7-O8 161°; B5-C7-O8-H30 29°; hydrogen bond O6-H···O3 1.89 Å; hydrogen bond O8-H···O6 2.27 Å, 0.00
2: C1-C2-O4-B5 -180°; C2-O4-B5-O6 0°; O4-B5-O6-H28 0°; O4-B5-C7-O8 -20°; B5-C7-O8-H30 37°; hydrogen bond O6-H···O3 1.90 Å, 0.93
3: C1-C2-O4-B5 -158°; C2-O4-B5-O6 -166°; O4-B5-O6-H28 -175°; O4-B5-C7-O8 55°; B5-C7-O8-H30 -142°, 2.67

### CC(=O)OB(O)[C@@]1(O)OCC[C@@](F)(S(C)(=O)=O)O1

1: C1-C2-O4-B5 -179°; C2-O4-B5-O6 0°; O4-B5-O6-H22 -1°; O4-B5-C7-O8 -163°; B5-C7-O8-H23 -33°; hydrogen bond O6-H···O3 1.88 Å; hydrogen bond O8-H···O6 2.29 Å, 0.00
2: C1-C2-O4-B5 -173°; C2-O4-B5-O6 -4°; O4-B5-O6-H22 0°; O4-B5-C7-O8 53°; B5-C7-O8-H23 -65°; B5 on C7 equatorial; O8 on C7 axial; F13 on C12 axial; S14 on C12 equatorial; hydrogen bond O6-H···O3 1.90 Å, 1.61
3: C1-C2-O4-B5 28°; C2-O4-B5-O6 2°; O4-B5-O6-H22 180°; O4-B5-C7-O8 49°; B5-C7-O8-H23 -59°; B5 on C7 equatorial; O8 on C7 axial; F13 on C12 axial; S14 on C12 equatorial; hydrogen bond O6-H···O9 2.23 Å, 2.32
4: C1-C2-O4-B5 -135°; C2-O4-B5-O6 -164°; O4-B5-O6-H22 -173°; O4-B5-C7-O8 151°; B5-C7-O8-H23 -88°; B5 on C7 equatorial; O8 on C7 axial; F13 on C12 axial; S14 on C12 equatorial, 3.76
5: C1-C2-O4-B5 -174°; C2-O4-B5-O6 -4°; O4-B5-O6-H22 1°; O4-B5-C7-O8 42°; B5-C7-O8-H23 -43°; hydrogen bond O6-H···O3 1.90 Å, 5.31

### CC(=O)OB(O)[C@@H]1CCS[C@@H]2CCCN[C@@H]21

1: C1-C2-O4-B5 -179°; C2-O4-B5-O6 0°; O4-B5-O6-H20 0°; O4-B5-C7-C8 -173°; B5 on C7 equatorial; C12 on C11 equatorial; N15 on C16 axial; S10 on C11 axial; C7 on C16 equatorial; hydrogen bond O6-H···O3 1.86 Å, 0.00
2: C1-C2-O4-B5 162°; C2-O4-B5-O6 -57°; O4-B5-O6-H20 -180°; O4-B5-C7-C8 13°; B5 on C7 equatorial; C12 on C11 equatorial; N15 on C16 axial; S10 on C11 axial; C7 on C16 equatorial; hydrogen bond N15-H···O3 2.29 Å, 5.88
3: C1-C2-O4-B5 144°; C2-O4-B5-O6 -23°; O4-B5-O6-H20 -177°; O4-B5-C7-C8 -23°; B5 on C7 equatorial; C12 on C11 equatorial; N15 on C16 axial; S10 on C11 axial; C7 on C16 equatorial, 6.23

### CC(=O)OB(O)[C@@H]1CCS[C@@H]2CCCN[C@H]21

1: C1-C2-O4-B5 -179°; C2-O4-B5-O6 -3°; O4-B5-O6-H20 2°; O4-B5-C7-C8 71°; hydrogen bond O6-H···O3 1.87 Å, 0.00
2: C1-C2-O4-B5 176°; C2-O4-B5-O6 3°; O4-B5-O6-H20 -2°; O4-B5-C7-C8 -114°; hydrogen bond O6-H···O3 1.86 Å, 0.21
3: C1-C2-O4-B5 177°; C2-O4-B5-O6 4°; O4-B5-O6-H20 -3°; O4-B5-C7-C8 -116°; hydrogen bond O6-H···O3 1.86 Å, 1.49
4: C1-C2-O4-B5 -180°; C2-O4-B5-O6 0°; O4-B5-O6-H20 0°; O4-B5-C7-C8 9°; hydrogen bond O6-H···O3 1.84 Å; hydrogen bond N15-H···O6 2.13 Å, 3.32